**Enthalpies of isomers (computed, isolated molecules, 298.15 K, ±0.3 kcal/mol)**

C7H9NO:

isomer: enthalpy above the lowest of these (kcal/mol)
CCC(=O)/C=C/CC#N: 0.0
CCC(=O)/C=C\CC#N: 1.4

C15H26N3O3P:

CC(=O)[C@@]12CCC[C@@H](N)C[C@@]1(P(C)C)NC[C@H]2/C=N/OC=O: 0.2
CC(=O)[C@@]12CCC[C@@H](N)C[C@]1(P(C)C)NC[C@H]2/C=N/OC=O: 0.0
CC(=O)[C@@]12CCC[C@@H](N)C[C@@]1(P(C)C)NC[C@H]2/C=N\OC=O: 2.7
CC(=O)[C@@]12CCC[C@@H](N)C[C@]1(P(C)C)NC[C@@H]2/C=N\OC=O: 0.9